Computed geometry (isolated molecules, Å, at the energy minimum)

30
C9H19NO
H -1.40 -1.02 -0.47
H 2.46 1.08 -2.29
C -0.79 -1.97 1.93
H 1.41 -1.05 -2.68
H 2.67 0.86 -0.55
H 1.82 2.27 -1.17
H 0.77 -0.18 0.76
C 0.99 -1.03 -1.68
C 0.09 0.43 0.16
H -0.56 2.04 -2.04
C -1.63 -0.75 1.62
H 0.11 -1.67 -1.66
C 1.98 1.21 -1.32
H -2.06 0.55 -0.04
H -0.46 1.81 1.74
N -0.42 -2.11 3.23
H -0.73 -1.47 3.94
C 0.05 1.83 0.77
O -0.48 -2.79 1.08
H 0.16 1.02 -3.28
H 0.05 -2.96 3.50
C -0.30 1.01 -2.29
C -1.31 -0.20 0.24
H -1.22 0.43 -2.36
H -0.50 2.53 0.14
H -2.67 -1.06 1.67
H 1.05 2.24 0.94
H -1.48 0.01 2.39
H 1.73 -1.46 -0.99
C 0.67 0.41 -1.28
SMILES: C[C@@H](CCC(N)=O)C(C)(C)C

24
C8H14O2
C 1.12 -0.71 1.86
H -1.33 3.25 -0.33
O 2.30 -0.58 2.50
H 2.25 -0.70 0.07
C -2.45 1.38 -0.78
H 0.27 -1.07 -1.44
H 1.01 1.27 -0.96
O 0.06 -0.54 2.41
H 0.51 -3.11 0.75
H -2.52 1.12 0.27
H 1.59 -2.99 -0.64
C 1.31 -1.13 0.42
H 2.26 -3.00 1.00
C -1.09 1.33 -1.40
H -0.78 -1.02 -0.04
H -3.30 1.10 -1.38
C 0.15 -0.64 -0.45
C 0.07 0.88 -0.55
C -1.73 2.65 -1.14
H -0.05 1.30 0.45
H 2.08 -0.37 3.42
H -2.10 3.22 -1.98
H -1.05 1.01 -2.44
C 1.43 -2.66 0.38
SMILES: C[C@@H](CCC1CC1)C(=O)O

23
C7H13N3
C 0.07 -0.90 0.38
C -0.51 -2.06 -0.38
H -0.01 -1.08 1.46
C -0.05 1.61 0.79
C -0.80 2.89 0.48
H -0.36 3.74 1.01
H -0.76 -2.66 -2.51
N 1.39 1.73 0.40
H 1.14 -0.83 0.16
H -1.56 -2.25 -0.19
H 0.73 -1.67 -2.17
C -0.04 -2.32 -1.78
H -1.67 0.35 0.25
H -0.51 0.61 -1.04
H -0.76 3.09 -0.59
C -0.60 0.42 0.03
H -1.84 2.80 0.79
H -0.09 1.40 1.87
N 2.01 2.56 1.06
H -0.13 -4.23 -0.66
C 0.34 -3.26 -0.67
N 2.67 3.30 1.61
H 1.36 -3.24 -0.32
SMILES: C[C@@H](CCC1CC1)N=[N+]=[N-]

27
C7H15O4P
O 0.92 -2.67 -0.94
C 0.01 1.02 0.08
O 2.64 -1.57 -2.49
H -1.28 -0.69 -0.14
H -2.70 1.14 0.93
H -2.18 -1.29 2.76
H 2.53 2.14 -0.39
H -3.67 -0.24 2.76
H 3.14 -2.37 -2.31
C -0.88 -0.06 0.66
H -0.57 1.67 -0.58
H 2.91 1.14 -1.81
H -0.33 -2.74 -3.20
C -2.01 0.51 1.48
O 0.38 -2.11 -3.38
H 1.75 -0.21 -0.06
H 1.54 2.25 -1.86
C 1.19 0.49 -0.69
P 1.13 -1.73 -2.04
C 2.10 1.57 -1.22
C -1.76 0.89 2.91
H -2.25 1.77 3.30
H 0.39 1.65 0.89
H -0.29 -0.73 1.29
H -0.77 0.71 3.30
O 0.68 -0.25 -1.84
C -2.61 -0.31 2.58
SMILES: C[C@@H](CCC1CC1)OP(=O)(O)O

27
C8H16O2S
C -2.63 -0.01 2.33
H 0.54 0.73 0.16
S 2.35 -0.14 -0.99
H -2.77 0.15 3.38
C -0.22 0.27 -1.82
H -1.34 -2.39 1.09
C -1.15 -1.39 0.71
H -0.50 -0.46 2.59
H 0.27 -2.17 -0.72
H 2.24 1.68 -2.51
H -1.93 -1.19 -0.03
H 0.98 -1.65 0.80
H -1.38 1.82 2.12
H -2.10 1.22 0.56
H -3.48 -0.44 1.82
C 0.23 -1.40 0.05
H -0.06 -0.47 -2.59
C 2.75 1.48 -1.57
O 2.52 -1.05 -2.09
H 0.02 1.25 -2.22
O 3.08 -0.35 0.23
H 3.83 1.46 -1.73
H 2.50 2.21 -0.81
H -1.28 0.28 -1.56
C 0.61 -0.06 -0.59
C -1.27 -0.39 1.83
C -1.80 0.99 1.57
SMILES: C[C@@H](CCC1CC1)S(C)(=O)=O

23
C7H13NO2
H -0.94 -1.07 0.08
H 0.86 -0.77 -1.65
H 0.49 1.65 0.19
C 0.28 0.08 -1.29
H -1.97 -0.54 -2.75
C 1.55 -0.06 0.91
H 1.95 1.28 -0.70
H 2.13 -0.92 0.60
H 2.79 0.14 2.74
H -0.25 0.27 2.17
C 1.08 0.82 -0.22
H 1.85 1.63 2.30
O -2.40 0.63 0.77
C -1.81 -1.19 -1.90
C -1.05 -0.46 -0.81
N -1.91 0.69 -0.35
H -1.23 -2.05 -2.22
C 0.69 -0.25 2.13
C 1.95 0.56 2.21
H 0.69 -1.22 2.61
O -2.08 1.61 -1.13
H 0.10 0.73 -2.14
H -2.77 -1.55 -1.54
SMILES: C[C@@H](CCC1CC1)[N+](=O)[O-]